**Electron affinities of radicals (computed, isolated molecules, 298.15 K, from a machine-learned potential, ±2 kJ/mol)**

radical: anion | electron affinity (kJ/mol)
C[N]c1cccc(C(F)(F)F)c1: C[N-]c1cccc(C(F)(F)F)c1 | 198
C[N]c1cccc(C)c1: C[N-]c1cccc(C)c1 | 152
C[N]c1cccc(C2CC2)c1: C[N-]c1cccc(C2CC2)c1 | 156
C[N]c1cccc(C=O)c1: C[N-]c1cccc(C=O)c1 | 197
C[N]c1cccc(Cl)c1: C[N-]c1cccc(Cl)c1 | 187
C[N]c1cccc(F)c1: C[N-]c1cccc(F)c1 | 179
C[N]c1cccc(N(C)C)c1: C[N-]c1cccc(N(C)C)c1 | 152
C[N]c1cccc(N)c1: C[N-]c1cccc(N)c1 | 150
CNc1cccc([NH])c1: CNc1cccc([NH-])c1 | 148